**Tautomeric equilibria, computed (isolated molecules, 298.15 K, ±0.02 eV)**

tautomer A            tautomer B            ΔH (A to B) (eV)  ΔG (A to B) (eV)
NC(=O)CCc1cccc(Cl)c1  NC(O)=CCc1cccc(Cl)c1  1.049             1.050
NC(=O)CCc1cccc(Cl)c1  N=C(O)CCc1cccc(Cl)c1  0.526             0.541